**Electron affinities of radicals, computed (isolated molecules, 298.15 K, ±0.02 eV)**

radical                   anion                      electron affinity (eV)
[CH2]C(=O)NCCc1cccc(N)c1  [CH2-]C(=O)NCCc1cccc(N)c1  1.749
CC(=O)[N]CCc1cccc(N)c1    CC(=O)[N-]CCc1cccc(N)c1    2.799
CC(=O)NCCc1cccc([NH])c1   CC(=O)NCCc1cccc([NH-])c1   1.992